Proton affinities, calculated (isolated molecules, 298.15 K, from a machine-learned potential, ±0.5 kcal/mol)

C=CC1NCCC1O

ion formed: atom; proton affinity (kcal/mol)
C=CC1[NH2+]CCC1O: N; 229.6

NCN1CCNC1

NCN1CC[NH2+]C1: N; 234.1
NC[NH+]1CCNC1: N; 231.4
[NH3+]CN1CCNC1: N; 228.5

C#Cc1cscc1CN

C#Cc1cscc1C[NH3+]: N; 223.3